Conformers of CCC(=O)O/N=C\C1CCC1, computed (gas phase, atoms numbered as in the SMILES, hydrogens last, machine-learned potential, ±0.1 kcal/mol):

conformer: shape | relative energy (kcal/mol)
- 1: C1-C2-C3-O4 0°; C2-C3-O5-N6 0°; C3-O5-N6-C7 -180°; N6-C7-C8-C9 175° | 0.00
- 2: C1-C2-C3-O4 1°; C2-C3-O5-N6 -179°; C3-O5-N6-C7 180°; N6-C7-C8-C9 -70° | 0.69
- 3: C1-C2-C3-O4 0°; C2-C3-O5-N6 0°; C3-O5-N6-C7 -180°; N6-C7-C8-C9 -175° | 0.97
- 4: C1-C2-C3-O4 -98°; C2-C3-O5-N6 2°; C3-O5-N6-C7 179°; N6-C7-C8-C9 175° | 1.02
- 5: C1-C2-C3-O4 99°; C2-C3-O5-N6 -4°; C3-O5-N6-C7 -179°; N6-C7-C8-C9 174° | 1.04